Computed heats of reaction (isolated molecules, 298.15 K, ±0.02 eV):

| reaction | type | reaction enthalpy (eV) |
| --- | --- | --- |
| CC#CCC(=N)[N+](=O)[O-] + ClCl = N=C(CC#CCCl)[N+](=O)[O-] + Cl | chlorination of a saturated carbon | -1.018 |
| CC#CCC(=N)[N+](=O)[O-] + [H][H] = CC#CCC(N)[N+](=O)[O-] | hydrogenation of the C=N bond | -1.275 |
| CC(=N)B(O)O + C = CC + N=CB(O)O | exchange of groups with methane | 0.374 |
| CC(=N)B(O)O + [H][H] = CC(N)B(O)O | hydrogenation of the C=N bond | -0.853 |
| CC(=N)C(=O)O + ClCl = N=C(CCl)C(=O)O + Cl | chlorination of a saturated carbon | -1.143 |
| CC(=N)C(=O)O + [H][H] = CC(N)C(=O)O | hydrogenation of the C=N bond | -0.926 |
| CC(=N)C(C)=O + C#N = CC(=N)C(C)(O)C#N | addition of hydrogen cyanide to the carbonyl group | -0.528 |
| CC(=N)C(C)=O + [H][H] = CC(=N)C(C)O | hydrogenation of the C=O bond | -0.722 |
| CC(=N)C(C)C + ClCl = CC(=N)C(C)(C)Cl + Cl | chlorination of a saturated carbon | -1.393 |
| CC(=N)C(C)C + [H][H] = CC(C)C(C)N | hydrogenation of the C=N bond | -0.878 |
| CC(=N)C(F)F + ClCl = N=C(CCl)C(F)F + Cl | chlorination of a saturated carbon | -1.120 |
| CC(=N)C(F)F + C = CC(C)=N + FCF | exchange of groups with methane | 0.205 |